## Conformers, computed (isolated molecules, atoms numbered as in the SMILES, hydrogens last, from a machine-learned potential, ±0.4 kJ/mol)

### CC(C)[C@@H](C)SCCc1nsc(O)n1

conformer	shape	ΔE (kJ/mol)
1	C1-C2-C4-C5 -55°; C2-C4-S6-C7 58°; C4-S6-C7-C8 53°; S6-C7-C8-C9 52°; C7-C8-C9-N10 -120°	0.0
2	C1-C2-C4-C5 -54°; C2-C4-S6-C7 175°; C4-S6-C7-C8 -55°; S6-C7-C8-C9 -52°; C7-C8-C9-N10 119°	1.4
3	C1-C2-C4-C5 -71°; C2-C4-S6-C7 153°; C4-S6-C7-C8 -104°; S6-C7-C8-C9 65°; C7-C8-C9-N10 -127°	4.0
4	C1-C2-C4-C5 70°; C2-C4-S6-C7 58°; C4-S6-C7-C8 54°; S6-C7-C8-C9 54°; C7-C8-C9-N10 69°	4.4
5	C1-C2-C4-C5 173°; C2-C4-S6-C7 103°; C4-S6-C7-C8 75°; S6-C7-C8-C9 179°; C7-C8-C9-N10 116°	6.2

### CC(C)[C@@H](C)c1ccoc1

conformer	shape	ΔE (kJ/mol)
1	C1-C2-C4-C5 178°; C2-C4-C6-C7 -62°	0.0
2	C1-C2-C4-C5 -65°; C2-C4-C6-C7 -79°	1.1
3	C1-C2-C4-C5 -60°; C2-C4-C6-C7 58°	1.3
4	C1-C2-C4-C5 65°; C2-C4-C6-C7 -83°	4.4

### CC(C)[C@@H]([C@@H]1CCCSCC1)S(C)(=O)=O

conformer	shape	ΔE (kJ/mol)
1	C1-C2-C4-C5 167°; C2-C4-C5-C6 -164°; C2-C4-S12-C13 -35°	0.0
2	C1-C2-C4-C5 160°; C2-C4-C5-C6 42°; C2-C4-S12-C13 163°	2.2
3	C1-C2-C4-C5 57°; C2-C4-C5-C6 46°; C2-C4-S12-C13 153°	4.2
4	C1-C2-C4-C5 166°; C2-C4-C5-C6 -162°; C2-C4-S12-C13 -166°	8.9
5	C1-C2-C4-C5 74°; C2-C4-C5-C6 -137°; C2-C4-S12-C13 173°	9.8

### CC(C)[C@@H]([C@H]1CCCSCC1)S(C)(=O)=O

conformer	shape	ΔE (kJ/mol)
1	C1-C2-C4-C5 53°; C2-C4-C5-C6 -82°; C2-C4-S12-C13 -164°	0.0
2	C1-C2-C4-C5 137°; C2-C4-C5-C6 -71°; C2-C4-S12-C13 163°	2.0
3	C1-C2-C4-C5 141°; C2-C4-C5-C6 -79°; C2-C4-S12-C13 161°	6.1
4	C1-C2-C4-C5 176°; C2-C4-C5-C6 -85°; C2-C4-S12-C13 92°	6.2
5	C1-C2-C4-C5 47°; C2-C4-C5-C6 64°; C2-C4-S12-C13 94°	8.7

### CC(C)[C@@H](C=O)[C@@H](C)c1cc(C=O)cnn1

conformer	shape	ΔE (kJ/mol)
1	C1-C2-C4-C5 -67°; C2-C4-C5-O6 111°; C2-C4-C7-C8 51°; C4-C7-C9-C10 115°; C10-C11-C12-O13 180°	0.0
2	C1-C2-C4-C5 -67°; C2-C4-C5-O6 112°; C2-C4-C7-C8 54°; C4-C7-C9-C10 130°; C10-C11-C12-O13 3°	1.1
3	C1-C2-C4-C5 60°; C2-C4-C5-O6 -146°; C2-C4-C7-C8 -177°; C4-C7-C9-C10 134°; C10-C11-C12-O13 0°	4.7
4	C1-C2-C4-C5 152°; C2-C4-C5-O6 114°; C2-C4-C7-C8 57°; C4-C7-C9-C10 118°; C10-C11-C12-O13 179°	5.7
5	C1-C2-C4-C5 175°; C2-C4-C5-O6 128°; C2-C4-C7-C8 173°; C4-C7-C9-C10 -76°; C10-C11-C12-O13 180°	6.7

### CC(C)[C@@H](CB(O)O)[C@@H](CO)c1nnnn1C=O

conformer	shape	ΔE (kJ/mol)
1	C1-C2-C4-C5 -66°; C2-C4-C5-B6 77°; C4-C5-B6-O7 6°; C5-B6-O7-H29 175°; C5-B6-O8-H30 0°	0.0
2	C1-C2-C4-C5 -66°; C2-C4-C5-B6 75°; C4-C5-B6-O7 58°; C5-B6-O7-H29 178°; C5-B6-O8-H30 -175°	3.2
3	C1-C2-C4-C5 -58°; C2-C4-C5-B6 82°; C4-C5-B6-O7 -2°; C5-B6-O7-H29 176°; C5-B6-O8-H30 -1°	9.3
4	C1-C2-C4-C5 -62°; C2-C4-C5-B6 -70°; C4-C5-B6-O7 132°; C5-B6-O7-H29 -1°; C5-B6-O8-H30 -1°	26.2
5	C1-C2-C4-C5 -43°; C2-C4-C5-B6 -158°; C4-C5-B6-O7 75°; C5-B6-O7-H29 -175°; C5-B6-O8-H30 180°	29.5